Proton affinities (calculated, gas phase, 298.15 K, from a machine-learned potential, ±0.5 kcal/mol)

**C=COC(S)C=C[SiH3]**

| ion formed | atom | proton affinity (kcal/mol) |
| --- | --- | --- |
| C=COC([SH2+])C=C[SiH3] | S | 191.3 |

**C=COC([SiH3])C=CCC(C)=O**

| ion formed | atom | proton affinity (kcal/mol) |
| --- | --- | --- |
| C=COC([SiH3])C=CCC(C)=[OH+] | O | 212.8 |
| C=C[OH+]C([SiH3])C=CCC(C)=O | O | 209.6 |

**C=COC([SiH3])C=COC(F)(F)F**

| ion formed | atom | proton affinity (kcal/mol) |
| --- | --- | --- |
| C=C[OH+]C([SiH3])C=COC(F)(F)F | O | 190.1 |

**C=COCC=CC#CC**

| ion formed | atom | proton affinity (kcal/mol) |
| --- | --- | --- |
| C=C[OH+]CC=CC#CC | O | 196.0 |

**C=COCC=CC#N**

| ion formed | atom | proton affinity (kcal/mol) |
| --- | --- | --- |
| C=COCC=CC#[NH+] | N | 193.3 |
| C=C[OH+]CC=CC#N | O | 183.5 |

**C=COCC=CC(=C)C**

| ion formed | atom | proton affinity (kcal/mol) |
| --- | --- | --- |
| C=C[OH+]CC=CC(=C)C | O | 191.8 |